**Calculated reaction enthalpies from bond strengths (isolated molecules, 298.15 K, bond dissociation enthalpies in kcal/mol, machine-learned potential, ±0.5 kcal/mol)**

FC1C=CCCC1 + OO (hydrogen peroxide) -> O (water) + OC1CC=CC(F)C1
Broken: H-C in FC1C=CCCC1 98.8, O-O in OO (hydrogen peroxide) 50.1
Formed: H-O in O (water) 118.6, C-O in OC1CC=CC(F)C1 95.3
ΔH = 148.9 - 213.9 = -65.0 kcal/mol